# Effects of one substituent, calculated (gas phase, 298.15 K, ±2 kJ/mol)

## Bond dissociation enthalpy

substituent: molecule; product; bond dissociation enthalpy (kJ/mol)
hydroxymethyl: CC(C)(C)C1CN(CO)CCO1; CC(C)(C)C1CN(CO)C[CH]O1 + [H]; 405.9
cyclopropyl: CC(C)(C)C1CN(C2CC2)CCO1; CC(C)(C)C1CN(C2CC2)C[CH]O1 + [H]; 406.3
fluoro: CC(C)(C)C1CN(F)CCO1; CC(C)(C)C1CN(F)C[CH]O1 + [H]; 406.3
vinyl: C=CN1CCOC(C(C)(C)C)C1; C=CN1C[CH]OC(C(C)(C)C)C1 + [H]; 407.4
nitro: CC(C)(C)C1CN([N+](=O)[O-])CCO1; CC(C)(C)C1CN([N+](=O)[O-])C[CH]O1 + [H]; 409.5

## Deprotonation enthalpy

substituent: molecule; product; deprotonation enthalpy (kJ/mol)
nitro: NCC(NC(=O)c1ccccc1)[N+](=O)[O-]; NCC([N-]C(=O)c1ccccc1)[N+](=O)[O-]; 1410.4
acetamido: CC(=O)NC(CN)NC(=O)c1ccccc1; CC(=O)NC(CN)[N-]C(=O)c1ccccc1; 1421.1
chloro: NCC(Cl)NC(=O)c1ccccc1; NCC(Cl)[N-]C(=O)c1ccccc1; 1428.5
mercapto: NCC(S)NC(=O)c1ccccc1; NCC(S)[N-]C(=O)c1ccccc1; 1445.6
dimethylamino: CN(C)C(CN)NC(=O)c1ccccc1; CN(C)C(CN)[N-]C(=O)c1ccccc1; 1451.6

carboxy: N#CCNC(=O)C(N)C(=O)O; N#CCNC(=O)[C-](N)C(=O)O; 1389.3
phenyl: N#CCNC(=O)C(N)c1ccccc1; N#CCNC(=O)[C-](N)c1ccccc1; 1458.7
hydroxymethyl: N#CCNC(=O)C(N)CO; N#CCNC(=O)[C-](N)CO; 1504.3
benzyl: N#CCNC(=O)C(N)Cc1ccccc1; N#CCNC(=O)[C-](N)Cc1ccccc1; 1513.5
methyl: CC(N)C(=O)NCC#N; C[C-](N)C(=O)NCC#N; 1531.7